Calculated electron affinities of radicals (isolated molecules, 298.15 K, ±2 kJ/mol)

| radical | anion | electron affinity (kJ/mol) |
| --- | --- | --- |
| CN(C)C(=O)[CH]B(O)O | CN(C)C(=O)[CH-]B(O)O | 222.4 |
| CN(C)C(=O)CB([O])O | CN(C)C(=O)CB([O-])O | 307.0 |
| [NH]C(=O)C1COC(=O)C1Cl | [NH-]C(=O)C1COC(=O)C1Cl | 357.4 |
| NC(=O)C1COC(=O)[C]1Cl | NC(=O)C1COC(=O)[C-]1Cl | 243.2 |